## Geometry (calculated, isolated molecules, Å, at the energy minimum)

23
C7H13NOSi
H -2.52 1.17 -0.70
H 2.63 -1.18 2.54
H 2.42 0.42 0.75
C 1.19 0.42 -2.03
N -0.82 0.66 1.79
H 2.03 -0.22 -1.75
C 1.67 -0.73 2.31
H -1.57 -1.72 -0.03
C 1.55 0.15 1.32
C -1.44 -0.23 2.30
H 0.83 -1.03 2.93
H -1.02 -1.97 -1.68
H 0.48 1.90 0.79
C 0.29 0.82 0.87
H 1.55 1.45 -2.04
C -1.69 1.25 -1.40
C -0.73 -1.58 -0.71
H 0.90 0.16 -3.04
O -2.11 -1.01 2.86
H -1.42 2.30 -1.48
H -2.05 0.93 -2.38
H 0.10 -2.18 -0.34
Si -0.25 0.21 -0.86

Structure: C=C[C@H](N=C=O)[Si](C)(C)C

23
C10H10N2O
H 1.89 -0.09 2.29
H 2.19 1.32 0.26
N 0.54 2.50 0.55
C -1.43 -1.33 -0.39
C 1.36 0.84 2.13
C 0.34 -1.34 -2.01
C 1.01 -0.37 -1.28
C 1.19 1.21 0.68
C -0.75 -0.37 0.34
H -2.38 -1.71 -0.04
C 0.48 0.13 -0.09
H 1.06 1.20 4.18
O -1.51 3.29 -0.34
H -1.31 -2.88 -3.26
C -0.89 -1.83 -1.58
H 0.38 2.47 3.02
H -1.18 -0.00 1.27
H 0.77 -1.72 -2.93
C 0.90 1.54 3.17
H -2.54 -2.87 -2.14
C -0.52 2.84 0.08
H 1.96 0.00 -1.63
N -1.55 -2.84 -2.28

Structure: C=C[C@H](N=C=O)c1ccc(N)cc1

13
C6H5NO
H 1.48 0.28 -1.73
C 0.71 -0.80 0.44
O -0.96 0.76 1.17
H -1.40 1.25 -1.35
H 2.63 -1.85 1.03
N -1.63 -0.38 3.24
C -0.49 0.72 -1.14
H -1.33 -0.89 -0.01
H 0.54 1.43 -2.82
C -1.30 0.15 2.26
C 0.57 0.81 -1.94
C -0.54 -0.14 0.09
C 1.73 -1.35 0.75

Structure: C#C[C@H](C=C)OC#N

12
C5H4N2O
C 1.33 1.13 -1.13
C -0.91 0.37 0.40
H -1.25 -0.66 -1.45
N 1.06 -2.44 -0.26
C -0.50 0.10 1.63
O 0.31 0.56 -1.70
H -1.61 1.17 0.20
N 2.25 1.66 -0.66
H -0.88 0.66 2.47
H 0.21 -0.70 1.84
C -0.42 -0.35 -0.82
C 0.41 -1.52 -0.52

Structure: C=C[C@H](C#N)OC#N